**Calculated bond dissociation enthalpies (gas phase, 298.15 K, ±0.02 eV)**

CCCN=C[SiH3]:

bond: radicals formed | bond dissociation enthalpy (eV)
C-N: [CH2]CC + [N]=C[SiH3] | 3.018
C-C: ethyl radical ([CH2]C) + [CH2]N=C[SiH3] | 3.285
C-Si: [CH]=NCCC + [SiH3] | 3.491
C-H: CC[CH]N=C[SiH3] + hydrogen atom ([H]) | 3.625
C-H: CCCN=[C][SiH3] + hydrogen atom ([H]) | 3.861
C-C: methyl radical ([CH3]) + [CH2]CN=C[SiH3] | 3.909
Si-H: CCCN=C[SiH2] + hydrogen atom ([H]) | 3.909
C-H: C[CH]CN=C[SiH3] + hydrogen atom ([H]) | 4.315
C-H: [CH2]CCN=C[SiH3] + hydrogen atom ([H]) | 4.398

Cc1cccc(NC(=O)CN)c1:

C-C: Cc1cccc(N[C]=O)c1 + [CH2]N | 3.586
C-N: [CH2]C(=O)Nc1cccc(C)c1 + amino radical ([NH2]) | 3.664
C-H: Cc1cccc(NC(=O)[CH]N)c1 + hydrogen atom ([H]) | 3.680
C-N: Cc1cccc([NH])c1 + NC[C]=O | 3.685
C-H: [CH2]c1cccc(NC(=O)CN)c1 + hydrogen atom ([H]) | 3.890
N-H: Cc1cccc([N]C(=O)CN)c1 + hydrogen atom ([H]) | 4.247
N-H: Cc1cccc(NC(=O)C[NH])c1 + hydrogen atom ([H]) | 4.330
C-C: methyl radical ([CH3]) + NCC(=O)Nc1c[c]ccc1 | 4.471
C-N: Cc1c[c]ccc1 + [NH]C(=O)CN | 4.868
C-H: Cc1c[c]cc(NC(=O)CN)c1 + hydrogen atom ([H]) | 4.878
C-H: Cc1[c]c(NC(=O)CN)ccc1 + hydrogen atom ([H]) | 4.910
C-H: Cc1[c]ccc(NC(=O)CN)c1 + hydrogen atom ([H]) | 4.910
C-H: Cc1cc[c]c(NC(=O)CN)c1 + hydrogen atom ([H]) | 4.921

Cc1cscc1C(C)(C)C:

C-C: C[C](C)c1cscc1C + methyl radical ([CH3]) | 3.338
C-H: [CH2]c1cscc1C(C)(C)C + hydrogen atom ([H]) | 3.882
C-C: Cc1[c]csc1 + tert-butyl radical (C[C](C)C) | 4.313
C-H: [CH2]C(C)(C)c1cscc1C + hydrogen atom ([H]) | 4.378
C-C: methyl radical ([CH3]) + CC(C)(C)c1[c]csc1 | 4.442
C-H: Cc1cs[c]c1C(C)(C)C + hydrogen atom ([H]) | 5.041
C-H: Cc1[c]scc1C(C)(C)C + hydrogen atom ([H]) | 5.083

CCc1cccc(OCSC)c1:

C-O: CCc1cccc([O])c1 + [CH2]SC | 2.560
C-S: [CH2]Oc1cccc(CC)c1 + C[S] | 3.086
C-S: CCc1cccc(OC[S])c1 + methyl radical ([CH3]) | 3.219
C-C: methyl radical ([CH3]) + [CH2]c1cccc(OCSC)c1 | 3.364
C-H: C[CH]c1cccc(OCSC)c1 + hydrogen atom ([H]) | 3.782
C-H: CCc1cccc(O[CH]SC)c1 + hydrogen atom ([H]) | 4.041
C-H: [CH2]SCOc1cccc(CC)c1 + hydrogen atom ([H]) | 4.116
C-O: CCc1c[c]ccc1 + CSC[O] | 4.319
C-H: [CH2]Cc1cccc(OCSC)c1 + hydrogen atom ([H]) | 4.405
C-C: ethyl radical ([CH2]C) + CSCOc1c[c]ccc1 | 4.434
C-H: CCc1[c]c(OCSC)ccc1 + hydrogen atom ([H]) | 4.842
C-H: CCc1cc[c]c(OCSC)c1 + hydrogen atom ([H]) | 4.876
C-H: CCc1c[c]cc(OCSC)c1 + hydrogen atom ([H]) | 4.878
C-H: CCc1[c]ccc(OCSC)c1 + hydrogen atom ([H]) | 4.924